## Bonds broken and formed, calculated (isolated molecules, 298.15 K, bond dissociation enthalpies in kJ/mol, machine-learned potential, ±2 kJ/mol)

CN(C)c1cnccc1C(F)(F)F + hydrogen chloride, Cl -> CN(CCl)c1cnccc1C(F)(F)F + hydrogen, [H][H]: ΔH 44 kJ/mol
  broken: C-H in CN(C)c1cnccc1C(F)(F)F 386, Cl-H in hydrogen chloride, Cl 431
  formed: C-Cl in CN(CCl)c1cnccc1C(F)(F)F 338, H-H in hydrogen, [H][H] 435

CN(C)c1cnccc1C(N)=O + water, O -> hydroxylamine, NO + CN(C)c1cnccc1C=O: ΔH 273 kJ/mol
  broken: N-C in CN(C)c1cnccc1C(N)=O 422, O-H in water, O 496
  formed: N-O in hydroxylamine, NO 266, C-H in CN(C)c1cnccc1C=O 379

CN(C)c1cnccc1C=O + methane, C -> trimethylamine, CN(C)C + O=Cc1ccncc1: ΔH 24 kJ/mol
  broken: N-C in CN(C)c1cnccc1C=O 399, C-H in methane, C 438
  formed: N-C in trimethylamine, CN(C)C 330, C-H in O=Cc1ccncc1 483